## Calculated electron affinities of radicals (gas phase, 298.15 K, machine-learned potential, ±0.03 eV)

radical,anion,electron affinity (eV)
COc1ccc(-c2cccnc2[CH]C(=O)O)cc1,COc1ccc(-c2cccnc2[CH-]C(=O)O)cc1,2.460
COc1ccc(-c2cccnc2[O])cc1,COc1ccc(-c2cccnc2[O-])cc1,2.758
COc1ccc(-c2cccnc2CC([O])=O)cc1,COc1ccc(-c2cccnc2CC(=O)[O-])cc1,3.649